Tautomeric equilibria, computed (gas phase, 298.15 K, ±1.4 kJ/mol)

tautomer A: tautomer B | ΔH (A to B) (kJ/mol) | ΔG (A to B) (kJ/mol)
S=C1CCC(=S)O1: Sc1ccc(S)o1 | 13 | 8
S=C1CC=C(S)O1: Sc1ccc(S)o1 | -19 | -21